## Conformers of C=CC[C@H](CCc1ccccc1)C(=O)O (calculated, gas phase, atoms numbered as in the SMILES, hydrogens last, machine-learned potential, ±0.4 kJ/mol)

conformer: shape | relative energy (kJ/mol)
- 1: C1-C2-C3-C4 -113°; C2-C3-C4-C5 -177°; C3-C4-C5-C6 175°; C4-C5-C6-C7 -65°; C5-C6-C7-C8 -76° | 0.00
- 2: C1-C2-C3-C4 122°; C2-C3-C4-C5 -67°; C3-C4-C5-C6 176°; C4-C5-C6-C7 -64°; C5-C6-C7-C8 -79° | 1.85
- 3: C1-C2-C3-C4 115°; C2-C3-C4-C5 -179°; C3-C4-C5-C6 173°; C4-C5-C6-C7 -65°; C5-C6-C7-C8 -75° | 2.09
- 4: C1-C2-C3-C4 -122°; C2-C3-C4-C5 53°; C3-C4-C5-C6 60°; C4-C5-C6-C7 58°; C5-C6-C7-C8 -116° | 3.06
- 5: C1-C2-C3-C4 -8°; C2-C3-C4-C5 -75°; C3-C4-C5-C6 169°; C4-C5-C6-C7 -65°; C5-C6-C7-C8 -79° | 3.49